Calculated geometry (gas phase, Å, at the energy minimum)

44
C12H24N4O3S
C 0.294 2.937 2.598
C 0.873 0.567 1.108
C -2.449 -1.344 -2.072
N 0.657 4.114 3.384
H -1.623 -2.145 -0.224
C -0.232 -2.354 -1.902
H -3.163 -2.164 -1.989
N 1.282 -4.562 -2.031
C -1.291 -1.561 -1.085
H -2.500 -1.531 -4.260
C -1.790 -1.384 -3.449
H -0.614 1.565 4.001
H -1.492 0.230 0.061
O -1.036 -4.724 -1.158
H 0.985 -5.469 -2.361
C 1.080 5.032 2.335
H 1.133 1.357 3.777
H 1.464 3.881 3.954
C -0.802 -2.541 -3.314
H -0.254 -0.281 2.573
H 2.169 -4.597 -1.551
H -2.981 -0.414 -1.871
H 0.717 -1.816 -1.907
H 1.850 0.272 1.517
C 0.186 1.590 3.264
H -1.253 -0.452 -3.639
H 0.114 2.249 -0.030
H -0.558 0.428 -1.424
O 0.709 -3.570 0.187
H 0.235 5.633 2.001
H -0.021 -2.551 -4.070
H -1.345 -3.486 -3.366
N 0.525 -0.442 0.137
S 0.119 -3.882 -1.083
H 1.882 5.679 2.685
H 2.314 2.556 2.043
O 1.530 4.263 1.191
C -0.734 -0.239 -0.574
H 1.826 1.876 -0.306
H 0.549 -1.362 0.562
C 1.043 1.940 0.449
H -0.653 3.150 2.095
N -0.132 0.648 2.188
C 1.388 2.902 1.555

Structure: NS(=O)(=O)[C@H]1CCC[C@@H]1CN[C@H]1C[C@H]2OCN[C@@H]2CN1